Computed vibrations (isolated molecules, harmonic)

COC[SiH2]C, C3H10OSi:

Vibrational wavenumbers, cm⁻¹: 79, 82, 133, 176, 236, 248, 379, 490, 613, 667, 701, 789, 864, 894, 929, 967, 976, 1160, 1184, 1213, 1243, 1292, 1331, 1465, 1469, 1470, 1489, 1498, 1516, 2230, 2246, 2960, 2995, 3000, 3040, 3052, 3125, 3131, 3140
Zero-point energy: 77.9 kcal/mol
Entropy at 298.15 K (vibrations below 60 cm^-1 counted as 60): 363.5 J/(mol K)
Rotational constants (GHz): 8.311, 1.922, 1.694

COC[SiH2]C(C)=O, C4H10O2Si:

Vibrational wavenumbers, cm⁻¹: 10, 50, 85, 133, 140, 201, 226, 244, 372, 395, 456, 562, 613, 669, 708, 812, 888, 948, 959, 968, 997, 1157, 1182, 1185, 1213, 1240, 1325, 1382, 1464, 1468, 1474, 1488, 1498, 1516, 1702, 2249, 2264, 2977, 3000, 3020, 3030, 3061, 3103, 3140, 3146
Zero-point energy: 83.9 kcal/mol
Entropy at 298.15 K (vibrations below 60 cm^-1 counted as 60): 412.9 J/(mol K)
Rotational constants (GHz): 3.124, 1.232, 1.101

COC[SiH2]CC1CC1, C6H14OSi:

Vibrational wavenumbers, cm⁻¹: 48, 60, 96, 116, 138, 180, 237, 257, 340, 376, 382, 523, 634, 663, 736, 774, 795, 820, 835, 863, 905, 941, 961, 973, 989, 1047, 1076, 1090, 1141, 1158, 1183, 1205, 1212, 1218, 1230, 1246, 1253, 1330, 1405, 1451, 1468, 1475, 1488, 1497, 1514, 1519, 2224, 2241, 2968, 2992, 3007, 3024, 3050, 3072, 3135, 3137, 3143, 3150, 3225, 3238
Zero-point energy: 117.9 kcal/mol
Entropy at 298.15 K (vibrations below 60 cm^-1 counted as 60): 424.4 J/(mol K)
Rotational constants (GHz): 2.144, 1.132, 0.825

COC[SiH2]CF, C3H9FOSi:

Vibrational wavenumbers, cm⁻¹: 46, 79, 105, 136, 212, 236, 298, 382, 516, 627, 664, 743, 794, 860, 915, 953, 973, 1030, 1159, 1184, 1214, 1242, 1252, 1325, 1333, 1469, 1475, 1489, 1498, 1516, 2252, 2257, 2973, 2999, 3013, 3050, 3058, 3108, 3141
Zero-point energy: 73.7 kcal/mol
Entropy at 298.15 K (vibrations below 60 cm^-1 counted as 60): 383.6 J/(mol K)
Rotational constants (GHz): 4.383, 1.498, 1.266

COC[SiH2]CN(C)C, C5H15NOSi:

Vibrational wavenumbers, cm⁻¹: 29, 41, 78, 106, 142, 208, 234, 254, 266, 295, 375, 381, 393, 425, 525, 640, 676, 752, 802, 863, 870, 918, 962, 973, 1062, 1069, 1122, 1158, 1160, 1183, 1191, 1213, 1245, 1277, 1298, 1329, 1333, 1442, 1452, 1467, 1477, 1487, 1493, 1497, 1503, 1506, 1516, 1517, 2233, 2244, 2926, 2932, 2941, 2970, 2995, 3011, 3052, 3057, 3074, 3081, 3122, 3131, 3135
Zero-point energy: 124.5 kcal/mol
Entropy at 298.15 K (vibrations below 60 cm^-1 counted as 60): 439.4 J/(mol K)
Rotational constants (GHz): 2.448, 0.890, 0.740